Relaxed molecules: computed positions (bohr); atoms in the order of the SMILES, hydrogens last

**O=C1C[C@H](C(F)F)C(=O)O1**

| atom | x (bohr) | y (bohr) | z (bohr) |
| --- | --- | --- | --- |
| O1 | 2.394 | 3.383 | 4.109 |
| C2 | 1.678 | 1.806 | 2.689 |
| C3 | 0.813 | 2.075 | -0.015 |
| C4 | 0.403 | -0.626 | -0.908 |
| C5 | -2.174 | -1.126 | -2.029 |
| F6 | -2.442 | 0.238 | -4.180 |
| F7 | -3.987 | -0.331 | -0.398 |
| C8 | 0.749 | -2.214 | 1.458 |
| O9 | 0.433 | -4.428 | 1.677 |
| O10 | 1.526 | -0.713 | 3.421 |
| H11 | 2.225 | 3.112 | -1.084 |
| H12 | -0.927 | 3.174 | -0.021 |
| H13 | 1.812 | -1.237 | -2.279 |
| H14 | -2.503 | -3.112 | -2.443 |

**NCc1nccc(-c2ccc(C(F)(F)F)cc2)n1**

| atom | x (bohr) | y (bohr) | z (bohr) |
| --- | --- | --- | --- |
| N1 | 8.481 | -4.544 | 2.649 |
| C2 | 5.813 | -3.953 | 2.792 |
| C3 | 4.938 | -1.615 | 1.396 |
| N4 | 6.681 | 0.050 | 0.667 |
| C5 | 5.814 | 2.122 | -0.486 |
| C6 | 3.273 | 2.532 | -0.929 |
| C7 | 1.598 | 0.663 | -0.119 |
| C8 | -1.166 | 0.864 | -0.495 |
| C9 | -2.795 | -0.499 | 1.070 |
| C10 | -5.390 | -0.320 | 0.757 |
| C11 | -6.374 | 1.207 | -1.143 |
| C12 | -9.178 | 1.318 | -1.546 |
| F13 | -10.454 | 1.031 | 0.615 |
| F14 | -9.965 | -0.511 | -3.112 |
| F15 | -9.900 | 3.515 | -2.564 |
| C16 | -4.774 | 2.552 | -2.731 |
| C17 | -2.178 | 2.386 | -2.398 |
| N18 | 2.445 | -1.402 | 1.061 |
| H19 | 8.940 | -5.019 | 0.855 |
| H20 | 9.497 | -2.969 | 3.031 |
| H21 | 5.281 | -3.708 | 4.771 |
| H22 | 4.712 | -5.547 | 2.100 |
| H23 | 7.216 | 3.497 | -1.058 |
| H24 | 2.631 | 4.247 | -1.825 |
| H25 | -2.002 | -1.685 | 2.526 |
| H26 | -6.649 | -1.354 | 1.989 |
| H27 | -5.548 | 3.723 | -4.214 |
| H28 | -0.946 | 3.417 | -3.657 |

**O=C(CCl)C(F)(F)F**

| atom | x (bohr) | y (bohr) | z (bohr) |
| --- | --- | --- | --- |
| O1 | 2.863 | 1.694 | 1.125 |
| C2 | 1.015 | 0.623 | 0.388 |
| C3 | -0.852 | 1.605 | -1.540 |
| Cl4 | -0.023 | 4.615 | -2.665 |
| C5 | 0.342 | -2.029 | 1.411 |
| F6 | 0.243 | -3.686 | -0.496 |
| F7 | -1.938 | -1.977 | 2.500 |
| F8 | 2.005 | -2.828 | 3.077 |
| H9 | -0.938 | 0.292 | -3.121 |
| H10 | -2.718 | 1.693 | -0.681 |

**OB(O)c1ccc(C2CC2)cc1**

| atom | x (bohr) | y (bohr) | z (bohr) |
| --- | --- | --- | --- |
| O1 | 5.351 | 0.795 | -6.047 |
| B2 | 4.404 | -1.088 | -4.545 |
| O3 | 5.120 | -3.568 | -4.736 |
| C4 | 2.405 | -0.372 | -2.516 |
| C5 | 1.593 | 2.124 | -2.217 |
| C6 | -0.194 | 2.761 | -0.403 |
| C7 | -1.235 | 0.925 | 1.177 |
| C8 | -3.147 | 1.665 | 3.086 |
| C9 | -5.345 | -0.059 | 3.665 |
| C10 | -3.304 | 0.305 | 5.587 |
| C11 | -0.431 | -1.575 | 0.888 |
| C12 | 1.354 | -2.204 | -0.924 |
| H13 | 6.577 | 0.268 | -7.268 |
| H14 | 6.360 | -3.913 | -6.008 |
| H15 | 2.372 | 3.579 | -3.424 |
| H16 | -0.795 | 4.707 | -0.206 |
| H17 | -3.551 | 3.667 | 3.135 |
| H18 | -7.160 | 0.805 | 4.003 |
| H19 | -5.405 | -1.833 | 2.656 |
| H20 | -3.729 | 1.422 | 7.241 |
| H21 | -1.987 | -1.221 | 5.891 |
| H22 | -1.202 | -3.043 | 2.084 |
| H23 | 1.951 | -4.150 | -1.117 |

**CC#CC[C@H](C#CC)CC=O**

| atom | x (bohr) | y (bohr) | z (bohr) |
| --- | --- | --- | --- |
| C1 | -0.109 | 6.302 | -2.803 |
| C2 | 1.014 | 3.918 | -1.986 |
| C3 | 1.962 | 1.947 | -1.339 |
| C4 | 3.085 | -0.432 | -0.494 |
| C5 | 1.299 | -1.997 | 1.195 |
| C6 | -0.888 | -2.900 | -0.239 |
| C7 | -2.699 | -3.604 | -1.432 |
| C8 | -4.879 | -4.461 | -2.888 |
| C9 | 0.428 | -0.507 | 3.509 |
| C10 | 2.490 | 0.029 | 5.383 |
| O11 | 4.619 | -0.783 | 5.243 |
| H12 | -1.548 | 5.976 | -4.238 |
| H13 | -0.992 | 7.278 | -1.222 |
| H14 | 1.323 | 7.543 | -3.602 |
| H15 | 3.601 | -1.570 | -2.132 |
| H16 | 4.810 | -0.047 | 0.563 |
| H17 | 2.382 | -3.624 | 1.854 |
| H18 | -5.259 | -3.174 | -4.448 |
| H19 | -4.546 | -6.335 | -3.666 |
| H20 | -6.559 | -4.549 | -1.704 |
| H21 | -0.418 | 1.288 | 2.934 |
| H22 | -1.051 | -1.535 | 4.521 |
| H23 | 1.933 | 1.238 | 6.991 |

**O=C1N[C@H](S)[C@H]1F**

| atom | x (bohr) | y (bohr) | z (bohr) |
| --- | --- | --- | --- |
| O1 | -0.693 | 3.317 | -3.414 |
| C2 | -0.197 | 1.767 | -1.843 |
| N3 | 0.845 | -0.603 | -1.934 |
| C4 | 0.953 | -0.997 | 0.789 |
| S5 | -0.497 | -3.819 | 2.007 |
| C6 | -0.427 | 1.568 | 1.065 |
| F7 | 0.851 | 3.369 | 2.389 |
| H8 | 1.429 | -1.689 | -3.383 |
| H9 | 2.854 | -0.939 | 1.576 |
| H10 | -2.769 | -3.402 | 0.975 |
| H11 | -2.351 | 1.429 | 1.775 |